Conformers, computed (isolated molecules, atoms numbered as in the SMILES, hydrogens last, machine-learned potential, ±0.4 kJ/mol)

O=C(Cc1cccs1)OC(=O)C[N+](=O)[O-]:

conformer: shape | energy above the lowest (kJ/mol)
1: O1-C2-C3-C4 137°; C2-C3-C4-C5 107°; O1-C2-O9-C10 139°; C2-O9-C10-O11 -24°; O9-C10-C12-N13 179° | 0.00
2: O1-C2-C3-C4 -128°; C2-C3-C4-C5 74°; O1-C2-O9-C10 -136°; C2-O9-C10-O11 15°; O9-C10-C12-N13 -178° | 5.33
3: O1-C2-C3-C4 104°; C2-C3-C4-C5 102°; O1-C2-O9-C10 -16°; C2-O9-C10-O11 155°; O9-C10-C12-N13 -156° | 9.41
4: O1-C2-C3-C4 113°; C2-C3-C4-C5 87°; O1-C2-O9-C10 -8°; C2-O9-C10-O11 6°; O9-C10-C12-N13 28° | 10.78
5: O1-C2-C3-C4 -147°; C2-C3-C4-C5 79°; O1-C2-O9-C10 10°; C2-O9-C10-O11 -120°; O9-C10-C12-N13 36° | 10.92

O=C(Cc1ccncc1)OC(=O)Cc1cccs1:

1: O1-C2-C3-C4 -102°; C2-C3-C4-C5 104°; O1-C2-O10-C11 11°; C2-O10-C11-O12 -138°; O10-C11-C13-C14 43° | 0.00
2: O1-C2-C3-C4 96°; C2-C3-C4-C5 116°; O1-C2-O10-C11 5°; C2-O10-C11-O12 57°; O10-C11-C13-C14 58° | 7.28
3: O1-C2-C3-C4 141°; C2-C3-C4-C5 -56°; O1-C2-O10-C11 144°; C2-O10-C11-O12 -24°; O10-C11-C13-C14 -171° | 8.94
4: O1-C2-C3-C4 -10°; C2-C3-C4-C5 73°; O1-C2-O10-C11 19°; C2-O10-C11-O12 -139°; O10-C11-C13-C14 44° | 11.41
5: O1-C2-C3-C4 102°; C2-C3-C4-C5 82°; O1-C2-O10-C11 15°; C2-O10-C11-O12 -136°; O10-C11-C13-C14 37° | 11.69

O=C(O)CC(=O)OC(=O)CC1CCC1:

1: O1-C2-O3-H15 1°; O1-C2-C4-C5 13°; C2-C4-C5-O6 130°; C4-C5-O7-C8 -25°; C5-O7-C8-O9 -25° | 0.00
2: O1-C2-O3-H15 0°; O1-C2-C4-C5 9°; C2-C4-C5-O6 -126°; C4-C5-O7-C8 17°; C5-O7-C8-O9 13° | 1.27
3: O1-C2-O3-H15 0°; O1-C2-C4-C5 -7°; C2-C4-C5-O6 106°; C4-C5-O7-C8 161°; C5-O7-C8-O9 144° | 3.80
4: O1-C2-O3-H15 0°; O1-C2-C4-C5 -2°; C2-C4-C5-O6 104°; C4-C5-O7-C8 166°; C5-O7-C8-O9 126° | 4.56

O=C(O)CC(=O)OC(=O)CCCO:

1: O1-C2-O3-H14 0°; O1-C2-C4-C5 -6°; C2-C4-C5-O6 103°; C4-C5-O7-C8 162°; C5-O7-C8-O9 139°; hydrogen bond O13-H···O9 2.21 Å | 0.00
2: O1-C2-O3-H14 0°; O1-C2-C4-C5 7°; C2-C4-C5-O6 -129°; C4-C5-O7-C8 18°; C5-O7-C8-O9 15° | 2.50
3: O1-C2-O3-H14 177°; O1-C2-C4-C5 -169°; C2-C4-C5-O6 -14°; C4-C5-O7-C8 -171°; C5-O7-C8-O9 37°; hydrogen bond O3-H···O6 1.77 Å | 3.32
4: O1-C2-O3-H14 -3°; O1-C2-C4-C5 103°; C2-C4-C5-O6 -6°; C4-C5-O7-C8 -171°; C5-O7-C8-O9 -145° | 5.53

O=C(O)CC(=O)OC(=O)CCF:

1: O1-C2-O3-H13 1°; O1-C2-C4-C5 15°; C2-C4-C5-O6 131°; C4-C5-O7-C8 -27°; C5-O7-C8-O9 -24° | 0.00
2: O1-C2-O3-H13 0°; O1-C2-C4-C5 -5°; C2-C4-C5-O6 101°; C4-C5-O7-C8 162°; C5-O7-C8-O9 137° | 1.50
3: O1-C2-O3-H13 0°; O1-C2-C4-C5 -3°; C2-C4-C5-O6 102°; C4-C5-O7-C8 166°; C5-O7-C8-O9 123° | 6.15
4: O1-C2-O3-H13 -3°; O1-C2-C4-C5 108°; C2-C4-C5-O6 -20°; C4-C5-O7-C8 35°; C5-O7-C8-O9 15° | 9.09
5: O1-C2-O3-H13 -3°; O1-C2-C4-C5 111°; C2-C4-C5-O6 -24°; C4-C5-O7-C8 40°; C5-O7-C8-O9 9° | 9.11

O=C(O)CC(=O)OC(=O)Cc1ccccc1:

1: O1-C2-O3-H17 6°; O1-C2-C4-C5 -142°; C2-C4-C5-O6 -133°; C4-C5-O7-C8 38°; C5-O7-C8-O9 19° | 0.00
2: O1-C2-O3-H17 -1°; O1-C2-C4-C5 -8°; C2-C4-C5-O6 -130°; C4-C5-O7-C8 22°; C5-O7-C8-O9 27° | 0.46
3: O1-C2-O3-H17 3°; O1-C2-C4-C5 -95°; C2-C4-C5-O6 1°; C4-C5-O7-C8 -156°; C5-O7-C8-O9 -140° | 0.96
4: O1-C2-O3-H17 1°; O1-C2-C4-C5 1°; C2-C4-C5-O6 131°; C4-C5-O7-C8 -23°; C5-O7-C8-O9 -20° | 2.49
5: O1-C2-O3-H17 0°; O1-C2-C4-C5 -11°; C2-C4-C5-O6 128°; C4-C5-O7-C8 -20°; C5-O7-C8-O9 -14° | 2.75